**Deprotonation enthalpies of C#CCSCF (calculated, isolated molecules, 298.15 K, ±0.4 kcal/mol)**

ion formed  atom  deprotonation enthalpy (kcal/mol)
[C-]#CCSCF  C     368.7